A relaxed molecule: calculated positions (bohr); atoms in the order of the SMILES, hydrogens last

CC[C@@H]1CC[C@H](P(C)C)C1=O:

Bonds of each atom but hydrogen, with their lengths:
C1: C2 2.875, H12 2.062, H13 2.061, H14 2.056
C2: C1 2.875, C3 2.873, H15 2.066, H16 2.060
C3: C2 2.873, C4 2.887, C10 2.881, H17 2.077
C4: C3 2.887, C5 2.900, H18 2.057, H19 2.064
C5: C4 2.900, C6 2.901, H20 2.062, H21 2.059
C6: C5 2.901, P7 3.526, C10 2.870, H22 2.065
P7: C6 3.526, C8 3.473, C9 3.461
C8: P7 3.473, H23 2.061, H24 2.057, H25 2.060
C9: P7 3.461, H26 2.062, H27 2.055, H28 2.060
C10: C3 2.881, C6 2.870, O11 2.285
O11: C10 2.285

Double bond: C10=O11

C6 [C@H]: H22, P7, C10 anticlockwise seen from C5

atom,x (bohr),y (bohr),z (bohr)
C1,0.440,-3.183,-6.534
C2,1.021,-3.137,-3.719
C3,-1.042,-1.848,-2.191
C4,-1.425,0.975,-2.660
C5,-2.602,1.958,-0.199
C6,-1.219,0.489,1.885
P7,1.796,2.089,2.771
C8,0.449,4.685,4.644
C9,2.809,0.033,5.364
C10,-0.598,-2.026,0.650
O11,0.137,-3.894,1.742
H12,-1.327,-4.181,-6.898
H13,0.253,-1.277,-7.295
H14,1.930,-4.134,-7.585
H15,2.801,-2.144,-3.382
H16,1.263,-5.053,-3.002
H17,-2.840,-2.837,-2.514
H18,-2.598,1.370,-4.303
H19,0.412,1.867,-2.957
H20,-4.613,1.504,-0.148
H21,-2.428,4.001,-0.011
H22,-2.326,0.184,3.601
H23,-0.844,3.988,6.090
H24,-0.545,6.014,3.428
H25,1.987,5.705,5.559
H26,1.316,-0.224,6.763
H27,3.347,-1.808,4.626
H28,4.448,0.885,6.276